## Conformers of C[C@@]1(/C=N/O)[C@@H](Oc2nnno2)CC[C@H](F)[C@H]1C(F)F, calculated (isolated molecules, atoms numbered as in the SMILES, hydrogens last, ±0.1 kcal/mol)

conformer  shape                                                                                                                                                                                                   ΔE (kcal/mol)
1          C1-C2-C3-N4 151°; C3-N4-O5-H25 179°; C2-C6-O7-C8 -151°; C6-O7-C8-N9 -4°; C15-C17-C18-F19 56°; C1 on C2 axial; C3 on C2 equatorial; O7 on C6 equatorial; F16 on C15 equatorial; C18 on C17 equatorial    0.00
2          C1-C2-C3-N4 161°; C3-N4-O5-H25 179°; C2-C6-O7-C8 -152°; C6-O7-C8-N9 -2°; C15-C17-C18-F19 54°; C1 on C2 axial; C3 on C2 equatorial; O7 on C6 equatorial; F16 on C15 equatorial; C18 on C17 equatorial    0.06
3          C1-C2-C3-N4 167°; C3-N4-O5-H25 -179°; C2-C6-O7-C8 -153°; C6-O7-C8-N9 -2°; C15-C17-C18-F19 161°; C1 on C2 axial; C3 on C2 equatorial; O7 on C6 equatorial; F16 on C15 equatorial; C18 on C17 equatorial  2.64
4          C1-C2-C3-N4 9°; C3-N4-O5-H25 180°; C2-C6-O7-C8 -154°; C6-O7-C8-N9 -176°; C15-C17-C18-F19 178°; C1 on C2 axial; C3 on C2 equatorial; O7 on C6 equatorial; F16 on C15 equatorial; C18 on C17 equatorial   4.22
5          C1-C2-C3-N4 118°; C3-N4-O5-H25 179°; C2-C6-O7-C8 -159°; C6-O7-C8-N9 2°; C15-C17-C18-F19 58°                                                                                                             4.54